Bond lengths and angles (computed, isolated molecules, atoms numbered as in the SMILES, hydrogens last)

COC(=O)n1cc(C(F)F)cn1:

bond: length (Å)
- C1-O2: 1.436
- O2-C3: 1.319
- C3=O4: 1.201
- C3-N5: 1.406
- N5:C6: 1.364
- C6:C7: 1.365
- C7-C8: 1.484
- C8-F9: 1.361
- C8-F10: 1.357
- C7:C11: 1.420
- C11:N12: 1.317
- N12:N5: 1.358

angle: value (degrees)
- C1-O2-C3: 113.6
- O2-C3-O4: 127.1
- O2-C3-N5: 111.3
- O4-C3-N5: 121.6
- C3-N5-C6: 123.9
- C3-N5-N12: 123.4
- C6-N5-N12: 112.8
- N5-C6-C7: 106.1
- C6-C7-C8: 127.3
- C6-C7-C11: 105.0
- C8-C7-C11: 127.7
- C7-C8-F9: 110.2
- C7-C8-F10: 110.0
- F9-C8-F10: 107.6

COC(=O)n1cc(/C=C\[C@]2(C(=O)NC3CC3)CCCNC2)nn1:

bond: length (Å)
- C1-O2: 1.439
- O2-C3: 1.315
- C3=O4: 1.198
- C3-N5: 1.416
- N5:C6: 1.359
- C6:C7: 1.369
- C7-C8: 1.461
- C8=C9: 1.342
- C9-C10: 1.512
- C10-C11: 1.543
- C11=O12: 1.220
- C11-N13: 1.353
- N13-C14: 1.427
- C14-C15: 1.497
- C15-C16: 1.506
- C10-C17: 1.540
- C17-C18: 1.526
- C18-C19: 1.525
- C19-N20: 1.458
- N20-C21: 1.456
- C7:N22: 1.378
- N22:N23: 1.290
- N23:N5: 1.354
- C21-C10: 1.544
- C16-C14: 1.497

angle: value (degrees)
- C1-O2-C3: 113.8
- O2-C3-O4: 127.9
- O2-C3-N5: 110.9
- O4-C3-N5: 121.2
- C3-N5-C6: 125.4
- C3-N5-N23: 123.6
- C6-N5-N23: 111.1
- N5-C6-C7: 104.6
- C6-C7-C8: 128.3
- C6-C7-N22: 107.3
- C8-C7-N22: 124.3
- C7-C8-C9: 130.1
- C8-C9-C10: 133.7
- C9-C10-C11: 108.6

COC(=O)n1cc(N)cn1:

bond: length (Å)
- C1-O2: 1.433
- O2-C3: 1.324
- C3=O4: 1.204
- C3-N5: 1.395
- N5:C6: 1.377
- C6:C7: 1.367
- C7-N8: 1.398
- C7:C9: 1.423
- C9:N10: 1.318
- N10:N5: 1.352

angle: value (degrees)
- C1-O2-C3: 113.5
- O2-C3-O4: 126.4
- O2-C3-N5: 111.7
- O4-C3-N5: 121.9
- C3-N5-C6: 123.9
- C3-N5-N10: 123.4
- C6-N5-N10: 112.7
- N5-C6-C7: 106.1
- C6-C7-N8: 129.1
- C6-C7-C9: 104.6
- N8-C7-C9: 126.1
- C7-C9-N10: 112.3
- C9-N10-N5: 104.3

COC(=O)n1cc2c(c1)[C@H](N)C[C@H](C(F)F)C2:

bond: length (Å)
- C1-O2: 1.433
- O2-C3: 1.335
- C3=O4: 1.202
- C3-N5: 1.389
- N5:C6: 1.386
- C6:C7: 1.364
- C7:C8: 1.436
- C8:C9: 1.364
- C8-C10: 1.497
- C10-N11: 1.459
- C10-C12: 1.533
- C12-C13: 1.530
- C13-C14: 1.505
- C14-F15: 1.361
- C14-F16: 1.361
- C13-C17: 1.531
- C9:N5: 1.387
- C17-C7: 1.498

angle: value (degrees)
- C1-O2-C3: 113.8
- O2-C3-O4: 125.5
- O2-C3-N5: 110.7
- O4-C3-N5: 123.8
- C3-N5-C6: 123.0
- C3-N5-C9: 127.5
- C6-N5-C9: 109.5
- N5-C6-C7: 107.7
- C6-C7-C8: 107.5
- C6-C7-C17: 129.5
- C8-C7-C17: 123.0
- C7-C8-C9: 107.9
- C7-C8-C10: 123.2
- C9-C8-C10: 128.9

COC(=O)n1ccc(/C=C\[C@]2(C)CCS[C@H]2B(O)O)n1:

bond: length (Å)
- C1-O2: 1.438
- O2-C3: 1.320
- C3=O4: 1.200
- C3-N5: 1.404
- N5:C6: 1.365
- C6:C7: 1.361
- C7:C8: 1.427
- C8-C9: 1.459
- C9=C10: 1.343
- C10-C11: 1.513
- C11-C12: 1.533
- C11-C13: 1.535
- C13-C14: 1.517
- C14-S15: 1.817
- S15-C16: 1.838
- C16-B17: 1.597
- B17-O18: 1.357
- B17-O19: 1.357
- C8:N20: 1.330
- N20:N5: 1.358
- C16-C11: 1.562

angle: value (degrees)
- C1-O2-C3: 115.1
- O2-C3-O4: 127.3
- O2-C3-N5: 110.5
- O4-C3-N5: 122.2
- C3-N5-C6: 124.3
- C3-N5-N20: 123.0
- C6-N5-N20: 112.7
- N5-C6-C7: 106.2
- C6-C7-C8: 105.6
- C7-C8-C9: 123.0
- C7-C8-N20: 110.9
- C9-C8-N20: 126.2
- C8-C9-C10: 132.3
- C9-C10-C11: 130.5

COC(=O)n1ccc2c1[C@](CN1CC[C@H](OC)C1)(P(C)C)NCC2:

bond: length (Å)
- C1-O2: 1.433
- O2-C3: 1.338
- C3=O4: 1.200
- C3-N5: 1.395
- N5:C6: 1.393
- C6:C7: 1.358
- C7:C8: 1.429
- C8:C9: 1.369
- C9-C10: 1.507
- C10-C11: 1.543
- C11-N12: 1.460
- N12-C13: 1.460
- C13-C14: 1.524
- C14-C15: 1.547
- C15-O16: 1.414
- O16-C17: 1.409
- C15-C18: 1.526
- C10-P19: 1.907
- P19-C20: 1.840
- P19-C21: 1.838
- C10-N22: 1.473
- N22-C23: 1.461
- C23-C24: 1.518
- C9:N5: 1.406
- C18-N12: 1.460
- C24-C8: 1.492

angle: value (degrees)
- C1-O2-C3: 113.5
- O2-C3-O4: 124.4
- O2-C3-N5: 110.0
- O4-C3-N5: 125.6
- C3-N5-C6: 122.4
- C3-N5-C9: 128.5
- C6-N5-C9: 108.5
- N5-C6-C7: 108.5
- C6-C7-C8: 107.6
- C7-C8-C9: 108.5
- C7-C8-C24: 128.8
- C9-C8-C24: 122.8
- C8-C9-C10: 124.1
- C8-C9-N5: 107.0